# Reaction enthalpies from bond strengths, calculated (gas phase, 298.15 K, bond dissociation enthalpies in kJ/mol, ±2 kJ/mol)

O=CC1CCNC(=O)C1 + CCl -> CC(=O)C1CCNC(=O)C1 + Cl; broken C-H in O=CC1CCNC(=O)C1 375, C-Cl in CCl 350; formed C-C in CC(=O)C1CCNC(=O)C1 355, H-Cl in Cl 431; ΔH 725 - 786 = -61 kJ/mol

CC(CC#N)CC=O + BrBr -> CC(Br)CC#N + O=CCBr; broken C-C in CC(CC#N)CC=O 350, Br-Br in BrBr 192; formed C-Br in CC(Br)CC#N 295, C-Br in O=CCBr 256; ΔH 542 - 551 = -9 kJ/mol

C=CC=CC=CCC=C + CCl -> C=CC=CC=CCC + C=CCl; broken C-C in C=CC=CC=CCC=C 325, C-Cl in CCl 350; formed C-C in C=CC=CC=CCC 280, C-Cl in C=CCl 396; ΔH 675 - 676 = -1 kJ/mol

COC(=S)CC(C)=O + [H][H] -> COC=S + CC(C)=O; broken C-C in COC(=S)CC(C)=O 346, H-H in [H][H] 435; formed C-H in COC=S 403, C-H in CC(C)=O 403; ΔH 781 - 806 = -25 kJ/mol